Bond dissociation enthalpy by substituent, calculated (gas phase, 298.15 K, ±0.5 kcal/mol)

substituent: molecule; product; bond dissociation enthalpy (kcal/mol)
- acetoxy: C=Cc1ccc(OC(C)=O)s1; C=Cc1[c]cc(OC(C)=O)s1 + [H]; 115.3
- cyclopropyl: C=Cc1ccc(C2CC2)s1; C=Cc1[c]cc(C2CC2)s1 + [H]; 115.4
- isopropyl: C=Cc1ccc(C(C)C)s1; C=Cc1[c]cc(C(C)C)s1 + [H]; 115.4
- phenyl: C=Cc1ccc(-c2ccccc2)s1; C=Cc1[c]cc(-c2ccccc2)s1 + [H]; 115.6
- formyl: C=Cc1ccc(C=O)s1; C=Cc1[c]cc(C=O)s1 + [H]; 115.9
- carboxy: C=Cc1ccc(C(=O)O)s1; C=Cc1[c]cc(C(=O)O)s1 + [H]; 116.0
- methylsulfonyl: C=Cc1ccc(S(C)(=O)=O)s1; C=Cc1[c]cc(S(C)(=O)=O)s1 + [H]; 116.0
- nitro: C=Cc1ccc([N+](=O)[O-])s1; C=Cc1[c]cc([N+](=O)[O-])s1 + [H]; 116.2

- vinyl: C=CCC(N)CC; C=C[CH]C(N)CC + [H]; 87.0
- ethynyl: C#CCC(N)CC; C#C[CH]C(N)CC + [H]; 90.3
- acetamido: CCC(N)CNC(C)=O; CCC(N)[CH]NC(C)=O + [H]; 92.6
- hydroxy: CCC(N)CO; CCC(N)[CH]O + [H]; 93.6
- methylthio: CCC(N)CSC; CCC(N)[CH]SC + [H]; 93.8
- methoxy: CCC(N)COC; CCC(N)[CH]OC + [H]; 96.1
- cyclopropyl: CCC(N)CC1CC1; CCC(N)[CH]C1CC1 + [H]; 97.2
- isopropyl: CCC(N)CC(C)C; CCC(N)[CH]C(C)C + [H]; 99.7

- hydroxy: O=C(O)N1CCN(O)CC1; O=C(O)N1[CH]CN(O)CC1 + [H]; 94.5
- benzyl: O=C(O)N1CCN(Cc2ccccc2)CC1; O=C(O)N1[CH]CN(Cc2ccccc2)CC1 + [H]; 94.6
- acetyl: CC(=O)N1CCN(C(=O)O)CC1; CC(=O)N1C[CH]N(C(=O)O)CC1 + [H]; 95.0
- cyano: N#CN1CCN(C(=O)O)CC1; N#CN1C[CH]N(C(=O)O)CC1 + [H]; 95.0
- methyl: CN1CCN(C(=O)O)CC1; CN1C[CH]N(C(=O)O)CC1 + [H]; 95.0
- mercapto: O=C(O)N1CCN(S)CC1; O=C(O)N1[CH]CN(S)CC1 + [H]; 95.1
- amino: NN1CCN(C(=O)O)CC1; NN1C[CH]N(C(=O)O)CC1 + [H]; 97.0
- dimethylamino: CN(C)N1CCN(C(=O)O)CC1; CN(C)N1C[CH]N(C(=O)O)CC1 + [H]; 98.7